Conformers, computed (isolated molecules, atoms numbered as in the SMILES, hydrogens last, ±0.004 eV):

C=C(C)CC(=O)/C=C(\O)C#CC:

conformer	shape	energy above the lowest (eV)
1	C1-C2-C4-C5 -118°; C2-C4-C5-O6 -119°; C4-C5-C7-C8 180°; C7-C8-O9-H21 0°; hydrogen bond O9-H···O6 1.66 Å	0.000
2	C1-C2-C4-C5 113°; C2-C4-C5-O6 -10°; C4-C5-C7-C8 178°; C7-C8-O9-H21 0°; hydrogen bond O9-H···O6 1.66 Å	0.033
3	C1-C2-C4-C5 -115°; C2-C4-C5-O6 14°; C4-C5-C7-C8 -178°; C7-C8-O9-H21 0°; hydrogen bond O9-H···O6 1.66 Å	0.034
4	C1-C2-C4-C5 8°; C2-C4-C5-O6 -100°; C4-C5-C7-C8 -179°; C7-C8-O9-H21 0°; hydrogen bond O9-H···O6 1.65 Å	0.050

C=C(C)CC(=O)/C=C(/O)C(C)=O:

conformer	shape	energy above the lowest (eV)
1	C1-C2-C4-C5 119°; C2-C4-C5-O6 122°; C4-C5-C7-C8 162°; C7-C8-O9-H21 180°; C7-C8-C10-C11 -4°; hydrogen bond O9-H···O12 1.86 Å	0.000
2	C1-C2-C4-C5 -114°; C2-C4-C5-O6 -100°; C4-C5-C7-C8 158°; C7-C8-O9-H21 179°; C7-C8-C10-C11 -2°; hydrogen bond O9-H···O12 1.86 Å	0.000
3	C1-C2-C4-C5 -108°; C2-C4-C5-O6 -105°; C4-C5-C7-C8 -157°; C7-C8-O9-H21 -179°; C7-C8-C10-C11 5°; hydrogen bond O9-H···O12 1.87 Å	0.008
4	C1-C2-C4-C5 103°; C2-C4-C5-O6 92°; C4-C5-C7-C8 149°; C7-C8-O9-H21 179°; C7-C8-C10-C11 -4°; hydrogen bond O9-H···O12 1.87 Å	0.011
5	C1-C2-C4-C5 -101°; C2-C4-C5-O6 -87°; C4-C5-C7-C8 -145°; C7-C8-O9-H21 -179°; C7-C8-C10-C11 5°; hydrogen bond O9-H···O12 1.88 Å	0.011

C=C(C)CC(=O)/C=C(\O)CCO:

conformer	shape	energy above the lowest (eV)
1	C1-C2-C4-C5 -118°; C2-C4-C5-O6 -118°; C4-C5-C7-C8 -179°; C7-C8-O9-H21 0°; C7-C8-C10-C11 -119°; hydrogen bond O9-H···O6 1.63 Å	0.000
2	C1-C2-C4-C5 -113°; C2-C4-C5-O6 7°; C4-C5-C7-C8 -180°; C7-C8-O9-H21 0°; C7-C8-C10-C11 -124°; hydrogen bond O9-H···O6 1.63 Å	0.034
3	C1-C2-C4-C5 116°; C2-C4-C5-O6 -58°; C4-C5-C7-C8 179°; C7-C8-O9-H21 0°; C7-C8-C10-C11 -124°; hydrogen bond O9-H···O6 1.60 Å	0.063
4	C1-C2-C4-C5 -119°; C2-C4-C5-O6 -113°; C4-C5-C7-C8 -178°; C7-C8-O9-H21 0°; C7-C8-C10-C11 -111°; hydrogen bond O9-H···O6 1.65 Å	0.081
5	C1-C2-C4-C5 -109°; C2-C4-C5-O6 -93°; C4-C5-C7-C8 -179°; C7-C8-O9-H21 0°; C7-C8-C10-C11 8°; hydrogen bond O9-H···O6 1.64 Å	0.100

C=C(C)CC(=O)/C=C(/O)CF:

conformer	shape	energy above the lowest (eV)
1	C1-C2-C4-C5 -119°; C2-C4-C5-O6 -116°; C4-C5-C7-C8 -180°; C7-C8-O9-H20 180°; C7-C8-C10-F11 -180°	0.000
2	C1-C2-C4-C5 -116°; C2-C4-C5-O6 -117°; C4-C5-C7-C8 179°; C7-C8-O9-H20 179°; C7-C8-C10-F11 -179°	0.000
3	C1-C2-C4-C5 114°; C2-C4-C5-O6 -6°; C4-C5-C7-C8 178°; C7-C8-O9-H20 180°; C7-C8-C10-F11 -180°	0.023
4	C1-C2-C4-C5 11°; C2-C4-C5-O6 -103°; C4-C5-C7-C8 180°; C7-C8-O9-H20 180°; C7-C8-C10-F11 -179°	0.050

C=C(C)CC(=O)/C=C(\O)CF:

conformer	shape	energy above the lowest (eV)
1	C1-C2-C4-C5 116°; C2-C4-C5-O6 120°; C4-C5-C7-C8 -179°; C7-C8-O9-H20 0°; C7-C8-C10-F11 1°; hydrogen bond O9-H···O6 1.65 Å	0.000
2	C1-C2-C4-C5 -114°; C2-C4-C5-O6 12°; C4-C5-C7-C8 -178°; C7-C8-O9-H20 0°; C7-C8-C10-F11 0°; hydrogen bond O9-H···O6 1.65 Å	0.027
3	C1-C2-C4-C5 10°; C2-C4-C5-O6 -100°; C4-C5-C7-C8 -179°; C7-C8-O9-H20 0°; C7-C8-C10-F11 1°; hydrogen bond O9-H···O6 1.65 Å	0.048

C=C(C)CC(=O)/C=C(/O)Oc1ccccc1:

conformer	shape	energy above the lowest (eV)
1	C1-C2-C4-C5 21°; C2-C4-C5-O6 -105°; C4-C5-C7-C8 -1°; C7-C8-O9-H25 -172°; C7-C8-O10-C11 -132°	0.000
2	C1-C2-C4-C5 126°; C2-C4-C5-O6 96°; C4-C5-C7-C8 -5°; C7-C8-O9-H25 -6°; C7-C8-O10-C11 140°	0.002
3	C1-C2-C4-C5 -129°; C2-C4-C5-O6 -99°; C4-C5-C7-C8 7°; C7-C8-O9-H25 -171°; C7-C8-O10-C11 -135°	0.016
4	C1-C2-C4-C5 -18°; C2-C4-C5-O6 100°; C4-C5-C7-C8 4°; C7-C8-O9-H25 -165°; C7-C8-O10-C11 -118°	0.035
5	C1-C2-C4-C5 125°; C2-C4-C5-O6 92°; C4-C5-C7-C8 -1°; C7-C8-O9-H25 6°; C7-C8-O10-C11 -133°	0.040